## Deprotonation enthalpies, computed (isolated molecules, 298.15 K, ±0.5 kcal/mol)

### O=CC1CCCC(F)C1

ion formed,atom,deprotonation enthalpy (kcal/mol)
O=C[C-]1CCCC(F)C1,C,357.8

### O=CC1CCCC(O)C1

ion formed,atom,deprotonation enthalpy (kcal/mol)
O=C[C-]1CCCC(O)C1,C,356.8
O=CC1CCCC([O-])C1,O,365.3

### O=CC1CCCC(S)C1

ion formed,atom,deprotonation enthalpy (kcal/mol)
O=CC1CCCC([S-])C1,S,347.0
O=C[C-]1CCCC(S)C1,C,357.2